Reaction enthalpies from bond strengths (calculated, isolated molecules, 298.15 K, bond dissociation enthalpies in kJ/mol, machine-learned potential, ±2 kJ/mol)

CC#Cc1ccc(C(C)C)[nH]1 + S -> CS + CC#Cc1ccc(CC)[nH]1
Broken: C-C in CC#Cc1ccc(C(C)C)[nH]1 306.6, S-H in S 380.5
Formed: C-S in CS 311.1, C-H in CC#Cc1ccc(CC)[nH]1 351.2
ΔH = 687.1 - 662.3 = 24.8 kJ/mol